**Enthalpies of isomers, computed (isolated molecules, 298.15 K)**

C7H14N2O2S (±0.2 kcal/mol):

{"isomer": "C=C(C)CNC(=O)[C@H](N)[S@](C)=O", "delta_h_relative_to_the_lowest_isomer_listed_kcal_per_mol": 0.0}
{"isomer": "C=C(C)CNC(=O)[C@H](N)[S@@](C)=O", "delta_h_relative_to_the_lowest_isomer_listed_kcal_per_mol": 1.0}

C13H24N4O5 (±0.3 kcal/mol):

{"isomer": "CCO[C@]1(N)C[C@H](OC)[C@@]1(C(=O)N[C@H]1CCCNC1)[N+](=O)[O-]", "delta_h_relative_to_the_lowest_isomer_listed_kcal_per_mol": 0.0}
{"isomer": "CCO[C@]1(N)C[C@H](OC)[C@@]1(C(=O)N[C@@H]1CCCNC1)[N+](=O)[O-]", "delta_h_relative_to_the_lowest_isomer_listed_kcal_per_mol": 1.6}
{"isomer": "CCO[C@]1(N)C[C@H](OC)[C@]1(C(=O)N[C@H]1CCCNC1)[N+](=O)[O-]", "delta_h_relative_to_the_lowest_isomer_listed_kcal_per_mol": 4.0}
{"isomer": "CCO[C@]1(N)C[C@H](OC)[C@]1(C(=O)N[C@@H]1CCCNC1)[N+](=O)[O-]", "delta_h_relative_to_the_lowest_isomer_listed_kcal_per_mol": 5.4}

C6H9FOS (±0.19 kcal/mol):

{"isomer": "CS/C=C/[C@H](C=O)CF", "delta_h_relative_to_the_lowest_isomer_listed_kcal_per_mol": 1.1}
{"isomer": "CS/C=C\\[C@H](C=O)CF", "delta_h_relative_to_the_lowest_isomer_listed_kcal_per_mol": 0.0}

C5H9Cl (±0.16 kcal/mol):

{"isomer": "CC[C@H]1C[C@H]1Cl", "delta_h_relative_to_the_lowest_isomer_listed_kcal_per_mol": 0.3}
{"isomer": "CC[C@H]1C[C@@H]1Cl", "delta_h_relative_to_the_lowest_isomer_listed_kcal_per_mol": 0.0}

C7H12N2S2 (±0.5 kcal/mol):

{"isomer": "CN(C)CCSc1cncs1", "delta_h_relative_to_the_lowest_isomer_listed_kcal_per_mol": 10.5}
{"isomer": "CCCc1[nH]nc(SC)c1S", "delta_h_relative_to_the_lowest_isomer_listed_kcal_per_mol": 0.0}
{"isomer": "CS[C@]1(SCC#N)CCNC1", "delta_h_relative_to_the_lowest_isomer_listed_kcal_per_mol": 7.4}

C7H12F3NO (±0.2 kcal/mol):

{"isomer": "CC(C)(C)/C(CC(F)(F)F)=N\\O", "delta_h_relative_to_the_lowest_isomer_listed_kcal_per_mol": 2.5}
{"isomer": "CC(C)(C)/C(CC(F)(F)F)=N/O", "delta_h_relative_to_the_lowest_isomer_listed_kcal_per_mol": 0.0}